## Electron affinities of radicals (calculated, isolated molecules, 298.15 K, ±2 kJ/mol)

radical,anion,electron affinity (kJ/mol)
CSC=CC1C[C]1S(C)(=O)=O,CSC=CC1C[C-]1S(C)(=O)=O,224
[CH2]S(=O)(=O)C1CC1C=CSC,[CH2-]S(=O)(=O)C1CC1C=CSC,225
CC(C)c1cccc(C(=O)O[CH]C=O)c1,CC(C)c1cccc(C(=O)O[CH-]C=O)c1,204
[CH2]C(=O)OOC(C)=O,[CH2-]C(=O)OOC(C)=O,233
CC(=O)c1ccc(C2CC2)cc1[S],CC(=O)c1ccc(C2CC2)cc1[S-],257
[CH2]C(=O)NC(=Cc1ccc([N+](=O)[O-])cc1)C1CC1,[CH2-]C(=O)NC(=Cc1ccc([N+](=O)[O-])cc1)C1CC1,231
COC(=O)[CH]NC(=O)NCC(=O)OC,COC(=O)[CH-]NC(=O)NCC(=O)OC,177
COC(=O)C[N]C(=O)NCC(=O)OC,COC(=O)C[N-]C(=O)NCC(=O)OC,268
[NH]Cc1nocc1F,[NH-]Cc1nocc1F,127
Cc1ccc(C[O])nc1,Cc1ccc(C[O-])nc1,205
NNCc1c(C=N[O])cc(C(N)=O)nc1N,NNCc1c(C=N[O-])cc(C(N)=O)nc1N,251
[NH]C(=O)c1cc(C=NO)c(CNN)c(N)n1,[NH-]C(=O)c1cc(C=NO)c(CNN)c(N)n1,290
[NH]c1nc(C(N)=O)cc(C=NO)c1CNN,[NH-]c1nc(C(N)=O)cc(C=NO)c1CNN,275